## Enthalpies of isomers, calculated (isolated molecules, 298.15 K, ±0.013 eV)

### C19H33NO3

| isomer | ΔH relative to the lowest isomer listed (eV) |
| --- | --- |
| O=C(NC1CCCCCCC1)[C@]12CCCC[C@]1(CCO)OCC2 | 0.251 |
| O=C(NC1CCCCCCC1)[C@]12CCCC[C@@]1(CCO)OCC2 | 0.000 |

### C14H18N2O3

| isomer | ΔH relative to the lowest isomer listed (eV) |
| --- | --- |
| COC(=O)[C@H]1CNCN[C@H]1CC(=O)c1ccccc1 | 0.144 |
| COC(=O)[C@H]1CNCN[C@@H]1CC(=O)c1ccccc1 | 0.000 |

### C9H10O

| isomer | ΔH relative to the lowest isomer listed (eV) |
| --- | --- |
| CC#C/C=C\C=C\[C@H]1CO1 | 0.000 |
| CC#C/C=C/C=C/[C@H]1CO1 | 0.013 |
| CC#C/C=C/C=C\[C@H]1CO1 | 0.078 |
| CC#C/C=C\C=C/[C@H]1CO1 | 0.073 |